Bond dissociation enthalpies, computed (isolated molecules, 298.15 K, machine-learned potential, ±0.5 kcal/mol):

O=CC1CCNC1:

{"bond": "C-C", "radicals_formed": "[CH]=O + [CH]1CCNC1", "bond_dissociation_enthalpy_kcal_per_mol": 81.1}
{"bond": "C-H", "radicals_formed": "O=[C]C1CCNC1 + [H]", "bond_dissociation_enthalpy_kcal_per_mol": 88.8}
{"bond": "C-H", "radicals_formed": "O=C[C]1CCNC1 + [H]", "bond_dissociation_enthalpy_kcal_per_mol": 86.7}
{"bond": "C-H", "radicals_formed": "O=CC1[CH]CNC1 + [H]", "bond_dissociation_enthalpy_kcal_per_mol": 97.4}
{"bond": "C-H", "radicals_formed": "O=CC1C[CH]NC1 + [H]", "bond_dissociation_enthalpy_kcal_per_mol": 91.4}
{"bond": "N-H", "radicals_formed": "O=CC1CC[N]C1 + [H]", "bond_dissociation_enthalpy_kcal_per_mol": 92.0}
{"bond": "C-H", "radicals_formed": "O=CC1[CH]NCC1 + [H]", "bond_dissociation_enthalpy_kcal_per_mol": 89.0}

NCCNC(=O)OCc1ccccc1:

{"bond": "C-N", "radicals_formed": "[NH2] + [CH2]CNC(=O)OCc1ccccc1", "bond_dissociation_enthalpy_kcal_per_mol": 87.7}
{"bond": "C-C", "radicals_formed": "[CH2]N + [CH2]NC(=O)OCc1ccccc1", "bond_dissociation_enthalpy_kcal_per_mol": 78.0}
{"bond": "C-N", "radicals_formed": "[CH2]CN + [NH]C(=O)OCc1ccccc1", "bond_dissociation_enthalpy_kcal_per_mol": 98.2}
{"bond": "C-N", "radicals_formed": "[NH]CCN + O=[C]OCc1ccccc1", "bond_dissociation_enthalpy_kcal_per_mol": 101.9}
{"bond": "C-O", "radicals_formed": "NCCN[C]=O + [O]Cc1ccccc1", "bond_dissociation_enthalpy_kcal_per_mol": 99.0}
{"bond": "C-O", "radicals_formed": "NCCNC([O])=O + [CH2]c1ccccc1", "bond_dissociation_enthalpy_kcal_per_mol": 75.9}
{"bond": "C-C", "radicals_formed": "[CH2]OC(=O)NCCN + [c]1ccccc1", "bond_dissociation_enthalpy_kcal_per_mol": 101.4}
{"bond": "N-H", "radicals_formed": "[NH]CCNC(=O)OCc1ccccc1 + [H]", "bond_dissociation_enthalpy_kcal_per_mol": 101.0}
{"bond": "C-H", "radicals_formed": "N[CH]CNC(=O)OCc1ccccc1 + [H]", "bond_dissociation_enthalpy_kcal_per_mol": 91.6}
{"bond": "C-H", "radicals_formed": "NC[CH]NC(=O)OCc1ccccc1 + [H]", "bond_dissociation_enthalpy_kcal_per_mol": 92.6}
{"bond": "N-H", "radicals_formed": "NCC[N]C(=O)OCc1ccccc1 + [H]", "bond_dissociation_enthalpy_kcal_per_mol": 109.2}
{"bond": "C-H", "radicals_formed": "NCCNC(=O)O[CH]c1ccccc1 + [H]", "bond_dissociation_enthalpy_kcal_per_mol": 85.8}
{"bond": "C-H", "radicals_formed": "NCCNC(=O)OCc1[c]cccc1 + [H]", "bond_dissociation_enthalpy_kcal_per_mol": 112.8}
{"bond": "C-H", "radicals_formed": "NCCNC(=O)OCc1c[c]ccc1 + [H]", "bond_dissociation_enthalpy_kcal_per_mol": 112.5}
{"bond": "C-H", "radicals_formed": "NCCNC(=O)OCc1cc[c]cc1 + [H]", "bond_dissociation_enthalpy_kcal_per_mol": 112.6}

COCCSSCC(N)=O:

{"bond": "C-O", "radicals_formed": "[CH3] + NC(=O)CSSCC[O]", "bond_dissociation_enthalpy_kcal_per_mol": 84.1}
{"bond": "C-O", "radicals_formed": "C[O] + [CH2]CSSCC(N)=O", "bond_dissociation_enthalpy_kcal_per_mol": 85.1}
{"bond": "C-C", "radicals_formed": "[CH2]OC + [CH2]SSCC(N)=O", "bond_dissociation_enthalpy_kcal_per_mol": 81.7}
{"bond": "C-S", "radicals_formed": "[CH2]COC + NC(=O)CS[S]", "bond_dissociation_enthalpy_kcal_per_mol": 60.9}
{"bond": "S-S", "radicals_formed": "COCC[S] + NC(=O)C[S]", "bond_dissociation_enthalpy_kcal_per_mol": 65.7}
{"bond": "C-S", "radicals_formed": "COCCS[S] + [CH2]C(N)=O", "bond_dissociation_enthalpy_kcal_per_mol": 55.8}
{"bond": "C-C", "radicals_formed": "[CH2]SSCCOC + N[C]=O", "bond_dissociation_enthalpy_kcal_per_mol": 81.8}
{"bond": "C-N", "radicals_formed": "COCCSSC[C]=O + [NH2]", "bond_dissociation_enthalpy_kcal_per_mol": 99.7}
{"bond": "C-H", "radicals_formed": "[CH2]OCCSSCC(N)=O + [H]", "bond_dissociation_enthalpy_kcal_per_mol": 96.6}
{"bond": "C-H", "radicals_formed": "CO[CH]CSSCC(N)=O + [H]", "bond_dissociation_enthalpy_kcal_per_mol": 92.1}
{"bond": "C-H", "radicals_formed": "COC[CH]SSCC(N)=O + [H]", "bond_dissociation_enthalpy_kcal_per_mol": 94.0}
{"bond": "C-H", "radicals_formed": "COCCSS[CH]C(N)=O + [H]", "bond_dissociation_enthalpy_kcal_per_mol": 90.0}
{"bond": "N-H", "radicals_formed": "COCCSSCC([NH])=O + [H]", "bond_dissociation_enthalpy_kcal_per_mol": 113.5}

C#COC1OCCC1F:

{"bond": "C-O", "radicals_formed": "[C]#C + [O]C1OCCC1F", "bond_dissociation_enthalpy_kcal_per_mol": 113.9}
{"bond": "C-O", "radicals_formed": "C#C[O] + FC1[CH]OCC1", "bond_dissociation_enthalpy_kcal_per_mol": 51.7}
{"bond": "C-F", "radicals_formed": "C#COC1[CH]CCO1 + [F]", "bond_dissociation_enthalpy_kcal_per_mol": 111.8}
{"bond": "C-H", "radicals_formed": "[C]#COC1OCCC1F + [H]", "bond_dissociation_enthalpy_kcal_per_mol": 125.9}
{"bond": "C-H", "radicals_formed": "C#CO[C]1OCCC1F + [H]", "bond_dissociation_enthalpy_kcal_per_mol": 100.0}
{"bond": "C-H", "radicals_formed": "C#COC1O[CH]CC1F + [H]", "bond_dissociation_enthalpy_kcal_per_mol": 96.8}
{"bond": "C-H", "radicals_formed": "C#COC1OC[CH]C1F + [H]", "bond_dissociation_enthalpy_kcal_per_mol": 99.9}
{"bond": "C-H", "radicals_formed": "C#COC1OCC[C]1F + [H]", "bond_dissociation_enthalpy_kcal_per_mol": 101.6}